Computed heats of reaction (isolated molecules, 298.15 K, from a machine-learned potential, ±3 kJ/mol)

reaction	type	heat of reaction (kJ/mol)	Gibbs energy of reaction (kJ/mol)	log10 K
C=CCC(=O)NCC(C)C + [H][H] (hydrogen) ⇌ CCCC(=O)NCC(C)C	hydrogenation of the C=C bond	-129.5	-92.4	16.2
C=CCC(=O)NCC(C)C + BrBr (bromine) ⇌ CC(C)CNC(=O)CC(Br)CBr	addition of bromine to the C=C bond	-128.2	-76.0	13.3
C=CCC(=O)NCC(C)C + ClCl (chlorine) ⇌ C=CCC(=O)NCC(C)CCl + Cl (hydrogen chloride)	chlorination of a saturated carbon	-127.6	-123.2	21.6
C=CCC(=O)NCC(C)C + O (water) ⇌ CC(C)CNC(=O)CC(C)O	addition of water to the C=C bond	-67.3	-17.1	3.0
C=CCC(=O)NCC(F)(F)F + BrBr (bromine) ⇌ O=C(CC(Br)CBr)NCC(F)(F)F	addition of bromine to the C=C bond	-121.6	-70.5	12.3
C=CCC(=O)NCC(F)(F)F + ClCl (chlorine) ⇌ C=CCC(=O)NC(Cl)C(F)(F)F + Cl (hydrogen chloride)	chlorination of a saturated carbon	-109.6	-106.2	18.6
C=CCC(=O)NCC(F)(F)F + O (water) ⇌ O=C(CCCO)NCC(F)(F)F	addition of water to the C=C bond	-41.5	9.1	-1.6
C=CCC(=O)NCC(F)(F)F + C (methane) ⇌ C=CC (propene) + CC(=O)NCC(F)(F)F	exchange of groups with methane	10.6	-1.6	0.3
C=CCC(=O)NCCC + Br (hydrogen bromide) ⇌ CCCNC(=O)CCCBr	addition of hydrogen bromide to the C=C bond	-78.5	-30.2	5.3
C=CCC(=O)NCCC + ClCl (chlorine) ⇌ C=CCC(=O)NCCCCl + Cl (hydrogen chloride)	chlorination of a saturated carbon	-124.9	-119.7	21.0
C=CCC(=O)NCCC + ClCl (chlorine) ⇌ C=CCC(=O)NCC(C)Cl + Cl (hydrogen chloride)	chlorination of a saturated carbon	-137.9	-133.0	23.3
C=CCC(=O)NCCC + C=CC=C (1,3-butadiene) ⇌ CCCNC(=O)CC1CC=CCC1	Diels-Alder reaction with 1,3-butadiene	-167.4	-104.0	18.2